Electron affinities of radicals, computed (gas phase, 298.15 K, ±0.5 kcal/mol)

radical: anion; electron affinity (kcal/mol)
[O]C(=O)CC1CCC1=O: O=C([O-])CC1CCC1=O; 86.2
O=C(O)[CH]C1CCC1=O: O=C(O)[CH-]C1CCC1=O; 47.3
O=C(O)CC1C[CH]C1=O: O=C(O)CC1C[CH-]C1=O; 59.1
O=C1[CH]CC1: O=C1[CH-]CC1; 40.7
O=C1[CH]CC1C(F)(F)F: O=C1[CH-]CC1C(F)(F)F; 53.9
O=C1CC[C]1C(F)(F)F: O=C1CC[C-]1C(F)(F)F; 62.3